# Computed reaction thermochemistry (isolated molecules, 298.15 K, ±0.6 kcal/mol)

reaction: reaction enthalpy (kcal/mol), ΔG (kcal/mol), log10 K
Clc1cccc(CCBr)c1 + C ⇌ CCBr + Cc1cccc(Cl)c1: 2.5, -0.1, 0.1
CC(=O)C1(NN)CCC2CCCCNC2N1 + ClCl ⇌ CC(=O)C1(NN)NC2NCCCCC2CC1Cl + Cl: -29.9, -29.3, 21.5
COCSCOC + OO ⇌ COCS(=O)COC + O: -45.6, -44.8, 32.8
COCCCCCN(C)C + C ⇌ CCCCN(C)C + CCOC: 2.7, 0.0, 0.0
CC(C)CCS(C)(=O)=O + C ⇌ CC(C)C + CCS(C)(=O)=O: 2.3, 0.8, -0.6
OCc1ccnc(Br)c1 + ClCl ⇌ OC(Cl)c1ccnc(Br)c1 + Cl: -31.9, -31.0, 22.7
O=[N+]([O-])NC=CBr + Cl ⇌ O=[N+]([O-])NC=CCl + Br: 1.4, 1.4, -1.0
C=CCOC(=O)C(N)S + Br ⇌ CC(Br)COC(=O)C(N)S: -19.3, -8.3, 6.1
COC(=O)C=NC(=O)Cc1ccc(F)cc1 + ClCl ⇌ O=C(Cc1ccc(F)cc1)N=CC(=O)OCCl + Cl: -25.0, -24.9, 18.2
Cc1ccc2ccc(C#N)cc2n1 + O[N+](=O)[O-] ⇌ Cc1ccc2ccc(C#N)c([N+](=O)[O-])c2n1 + O: -20.3, -19.2, 14.1
CN(C)CC=CBr + O ⇌ CN(C)CC(O)CBr: -14.4, -2.9, 2.1